Bond lengths and angles (computed, isolated molecules, atoms numbered as in the SMILES, hydrogens last)

C=CCc1cc(OC)n[nH]1:

bond    length (Å)
C1=C2   1.332
C2-C3   1.500
C3-C4   1.496
C4:C5   1.377
C5:C6   1.412
C6-O7   1.343
O7-C8   1.423
C6:N9   1.323
N9:N10  1.357
N10:C4  1.350

angle      value (degrees)
C1-C2-C3   123.9
C2-C3-C4   111.9
C3-C4-C5   131.9
C3-C4-N10  121.7
C5-C4-N10  106.4
C4-C5-C6   104.1
C5-C6-O7   124.2
C5-C6-N9   112.8
O7-C6-N9   122.9
C6-O7-C8   114.6
C6-N9-N10  103.4
N9-N10-C4  113.3

C=CCc1cc(S)n[nH]1:

bond   length (Å)
C1=C2  1.332
C2-C3  1.500
C3-C4  1.496
C4:C5  1.378
C5:C6  1.412
C6-S7  1.752
C6:N8  1.327
N8:N9  1.352
N9:C4  1.350

angle     value (degrees)
C1-C2-C3  123.9
C2-C3-C4  111.9
C3-C4-C5  132.0
C3-C4-N9  121.9
C5-C4-N9  106.0
C4-C5-C6  104.6
C5-C6-S7  126.0
C5-C6-N8  112.1
S7-C6-N8  122.0
C6-N8-N9  103.8
N8-N9-C4  113.5

C=CCc1cc(SC)n[nH]1:

bond    length (Å)
C1=C2   1.332
C2-C3   1.500
C3-C4   1.496
C4:C5   1.376
C5:C6   1.415
C6-S7   1.745
S7-C8   1.798
C6:N9   1.328
N9:N10  1.353
N10:C4  1.351

angle      value (degrees)
C1-C2-C3   123.9
C2-C3-C4   112.0
C3-C4-C5   132.0
C3-C4-N10  121.9
C5-C4-N10  106.1
C4-C5-C6   104.7
C5-C6-S7   125.5
C5-C6-N9   111.9
S7-C6-N9   122.6
C6-S7-C8   99.7
C6-N9-N10  103.9
N9-N10-C4  113.5

C=CCc1cc[nH]n1:

bond   length (Å)
C1=C2  1.332
C2-C3  1.499
C3-C4  1.496
C4:C5  1.413
C5:C6  1.374
C6:N7  1.351
N7:N8  1.345
N8:C4  1.330

angle     value (degrees)
C1-C2-C3  124.2
C2-C3-C4  112.0
C3-C4-C5  128.1
C3-C4-N8  120.6
C5-C4-N8  111.3
C4-C5-C6  104.8
C5-C6-N7  106.3
C6-N7-N8  113.0
N7-N8-C4  104.6